Calculated bond lengths and angles (isolated molecules, atoms numbered as in the SMILES, hydrogens last):

**CO[C@]1(NN)CNC[C@H]2CCC[C@H](C(F)(F)F)[C@H](C)[C@H]21**

| bond | length (Å) |
| --- | --- |
| C1-O2 | 1.410 |
| O2-C3 | 1.438 |
| C3-N4 | 1.444 |
| N4-N5 | 1.422 |
| C3-C6 | 1.535 |
| C6-N7 | 1.449 |
| N7-C8 | 1.455 |
| C8-C9 | 1.524 |
| C9-C10 | 1.534 |
| C10-C11 | 1.528 |
| C11-C12 | 1.531 |
| C12-C13 | 1.534 |
| C13-C14 | 1.514 |
| C14-F15 | 1.346 |
| C14-F16 | 1.345 |
| C14-F17 | 1.339 |
| C13-C18 | 1.543 |
| C18-C19 | 1.532 |
| C18-C20 | 1.548 |
| C20-C3 | 1.547 |
| C20-C9 | 1.545 |
| C1-H21 | 1.095 |
| C1-H22 | 1.087 |
| C1-H23 | 1.092 |
| N4-H24 | 1.014 |
| N5-H25 | 1.015 |
| N5-H26 | 1.010 |
| C6-H27 | 1.092 |
| C6-H28 | 1.101 |
| N7-H29 | 1.010 |
| C8-H30 | 1.102 |
| C8-H31 | 1.090 |
| C9-H32 | 1.096 |
| C10-H33 | 1.087 |
| C10-H34 | 1.092 |
| C11-H35 | 1.093 |
| C11-H36 | 1.092 |
| C12-H37 | 1.090 |
| C12-H38 | 1.089 |
| C13-H39 | 1.088 |
| C18-H40 | 1.087 |
| C19-H41 | 1.087 |
| C19-H42 | 1.090 |
| C19-H43 | 1.091 |
| C20-H44 | 1.096 |

| angle | value (degrees) |
| --- | --- |
| C1-O2-C3 | 116.1 |
| O2-C3-N4 | 112.0 |
| O2-C3-C6 | 109.1 |
| O2-C3-C20 | 103.3 |
| N4-C3-C6 | 107.4 |
| N4-C3-C20 | 116.5 |
| C6-C3-C20 | 108.3 |
| C3-N4-N5 | 112.8 |
| C3-C6-N7 | 111.3 |
| C6-N7-C8 | 110.4 |
| N7-C8-C9 | 109.3 |
| C8-C9-C10 | 111.3 |
| C8-C9-C20 | 108.5 |
| C10-C9-C20 | 115.3 |

**CO[C@]1(NN)CNC[C@H]2CCC[C@H](C(F)(F)F)[C@H](C)[C@@H]21**

| bond | length (Å) |
| --- | --- |
| C1-O2 | 1.420 |
| O2-C3 | 1.408 |
| C3-N4 | 1.468 |
| N4-N5 | 1.420 |
| C3-C6 | 1.528 |
| C6-N7 | 1.451 |
| N7-C8 | 1.453 |
| C8-C9 | 1.528 |
| C9-C10 | 1.533 |
| C10-C11 | 1.527 |
| C11-C12 | 1.535 |
| C12-C13 | 1.529 |
| C13-C14 | 1.514 |
| C14-F15 | 1.342 |
| C14-F16 | 1.340 |
| C14-F17 | 1.341 |
| C13-C18 | 1.546 |
| C18-C19 | 1.530 |
| C18-C20 | 1.543 |
| C20-C3 | 1.549 |
| C20-C9 | 1.538 |
| C1-H21 | 1.090 |
| C1-H22 | 1.090 |
| C1-H23 | 1.086 |
| N4-H24 | 1.011 |
| N5-H25 | 1.015 |
| N5-H26 | 1.009 |
| C6-H27 | 1.100 |
| C6-H28 | 1.088 |
| N7-H29 | 1.011 |
| C8-H30 | 1.105 |
| C8-H31 | 1.090 |
| C9-H32 | 1.093 |
| C10-H33 | 1.095 |
| C10-H34 | 1.093 |
| C11-H35 | 1.091 |
| C11-H36 | 1.090 |
| C12-H37 | 1.091 |
| C12-H38 | 1.090 |
| C13-H39 | 1.093 |
| C18-H40 | 1.093 |
| C19-H41 | 1.085 |
| C19-H42 | 1.087 |
| C19-H43 | 1.088 |
| C20-H44 | 1.099 |

| angle | value (degrees) |
| --- | --- |
| C1-O2-C3 | 116.2 |
| O2-C3-N4 | 105.7 |
| O2-C3-C6 | 112.7 |
| O2-C3-C20 | 106.6 |
| N4-C3-C6 | 108.2 |
| N4-C3-C20 | 115.1 |
| C6-C3-C20 | 108.6 |
| C3-N4-N5 | 118.1 |
| C3-C6-N7 | 109.5 |
| C6-N7-C8 | 111.1 |
| N7-C8-C9 | 111.5 |
| C8-C9-C10 | 107.7 |
| C8-C9-C20 | 109.1 |
| C10-C9-C20 | 115.1 |